# Acidities, computed (gas phase, 298.15 K, ±2 kJ/mol)

## C#CCC(O)(C#N)CC=O

ion formed: atom; deprotonation enthalpy (kJ/mol)
C#CCC(O)(C#N)[CH-]C=O: C; 1413.6
C#CCC([O-])(C#N)CC=O: O; 1437.3
[C-]#CCC(O)(C#N)CC=O: C; 1495.2

## O=C(O)C1CCNCC1

O=C([O-])C1CCNCC1: O; 1434.8
O=C(O)[C-]1CCNCC1: C; 1532.7
O=C(O)C1CC[N-]CC1: N; 1604.5